Castle cut from zinc sulfide, Zn23S23, calculated:

Root-mean-square spreads of the atoms along three axes (Å): as cut 4.7 × 4.4 × 2.0, relaxed 3.7 × 2.8 × 1.8

Energy released: 43.1 eV, ±2%

As cut (Å):
S (-6.75, -6.74, 1.31); S (-6.72, -6.72, 6.72); S (-6.75, -4.04, 4.03); S (-6.71, 4.05, 1.32); S (-6.73, 4.04, 6.74); S (-6.66, 6.72, 4.03); Zn (-5.37, -8.05, 2.68); Zn (-5.39, -5.38, -0.00); Zn (-5.38, -5.39, 5.39); Zn (-5.37, -2.69, 2.73); Zn (-5.41, 2.66, 2.66); Zn (-5.38, 5.37, 5.37); S (-4.02, -6.69, 4.02); S (-4.06, -4.05, 1.35); S (-4.02, 1.33, 1.33); S (-4.02, 4.02, 4.04); Zn (-2.69, -5.39, 2.72); Zn (-2.66, -2.66, 0.04); Zn (-2.69, 0.02, 2.69); Zn (-2.68, 2.71, -0.03); S (-1.35, -1.30, 1.32); S (-1.33, 4.02, 1.34); Zn (-0.01, -2.71, 2.69); Zn (-0.02, 0.00, -0.01); Zn (0.02, 2.70, 2.72); S (1.37, -4.01, 1.37); S (1.35, 1.33, 1.34); Zn (2.67, -5.38, 2.67); Zn (2.69, -2.68, 0.01); Zn (2.69, 0.01, 2.70); Zn (2.69, 2.71, 0.02); Zn (2.67, 5.36, 2.71); S (4.03, -6.72, 1.34); S (4.06, -6.74, 6.76); S (4.02, -4.02, 4.01); S (4.02, -1.32, 1.31); S (4.04, 4.04, 1.39); S (4.04, 4.04, 6.73); S (4.02, 6.69, 4.02); Zn (5.40, -8.09, 2.68); Zn (5.37, -5.35, 5.37); Zn (5.38, 2.68, 2.70); Zn (5.38, 5.40, -0.01); Zn (5.38, 5.39, 5.39); S (6.70, -6.76, 4.00); S (6.71, 4.04, 4.04)

Relaxed (Å):
S (-3.91, -7.66, 0.68); S (-2.29, -2.55, 3.02); S (-5.45, -4.78, 3.12); S (-4.84, 3.52, 1.92); S (-2.09, 4.78, 5.44); S (-5.46, 3.77, 3.79); Zn (-2.84, -7.25, 2.45); Zn (-4.67, -5.58, 1.02); Zn (-3.31, -4.48, 3.71); Zn (-4.98, -2.82, 1.97); Zn (-2.96, 2.11, 2.05); Zn (-3.44, 3.18, 4.79); S (-1.75, -6.15, 3.99); S (-4.28, -3.63, -0.10); S (-3.08, 0.36, 0.61); S (-3.08, 0.95, 4.23); Zn (-0.44, -5.03, 2.41); Zn (-2.19, -3.40, 0.78); Zn (-3.74, -0.67, 2.59); Zn (-0.76, 0.87, 4.02); S (-0.76, -2.06, -0.75); S (-0.71, 2.82, 2.18); Zn (0.18, -4.04, 0.27); Zn (-1.07, -0.57, 1.00); Zn (-0.37, 3.50, 5.68); S (2.36, -3.63, -0.21); S (0.50, -0.49, 2.66); Zn (2.83, -3.57, 2.00); Zn (1.48, -1.53, -0.38); Zn (2.84, -0.13, 2.06); Zn (1.10, 1.98, 1.02); Zn (0.85, 4.35, 2.80); S (1.79, -5.16, 3.26); S (2.40, -1.54, 6.49); S (4.21, -1.93, 2.67); S (2.42, 0.51, -0.13); S (2.48, 3.93, 1.23); S (0.15, 1.34, 6.10); S (1.86, 4.36, 4.86); Zn (2.23, -4.34, 5.20); Zn (3.55, -1.20, 4.67); Zn (3.46, 3.43, 3.19); Zn (5.39, 5.11, 3.51); Zn (2.01, 1.96, 5.09); S (3.14, -3.48, 6.93); S (3.77, 1.24, 3.88)

---

Chair cut from lithium fluoride, Li22F22:

Root-mean-square spreads of the atoms along three axes (Å): as cut 3.3 × 2.4 × 2.3, relaxed 2.5 × 2.2 × 1.6

Energy released: 16.7 eV, ±2%

---

Dumbbell cut from gold, Au40, heated, 1.5 ps at each temperature:

temperature (K),bonds left from before heating,pieces,outcome
300,100%,1,bends but holds
700,98%,1,bends but holds
1100,94%,1,bends but holds
1600,81%,1,rearranges
2200,65%,1,loses its order